## Reaction thermochemistry (calculated, isolated molecules, 298.15 K, machine-learned potential, ±0.6 kcal/mol)

| reaction | type | heat of reaction (kcal/mol) | ΔG (kcal/mol) |
| --- | --- | --- | --- |
| C=CC=CC(=O)CO + CO = C=CC=CC(O)(CO)OC | addition of methanol to the carbonyl group | -5.8 | 7.1 |
| C=CC=CC(=O)CO + [H][H] = C=CCCC(=O)CO | hydrogenation of the C=C bond | -22.9 | -14.5 |
| C=CC=CC(=O)CO + ClCl = C=CC=CC(=O)C(O)Cl + Cl | chlorination of a saturated carbon | -31.5 | -30.8 |
| C=CC=CC(=O)CO + Cl = CC(Cl)C=CC(=O)CO | addition of hydrogen chloride to the C=C bond | -11.7 | -1.1 |
| C=CC=CC(=O)CO + Cl = C=CCC(Cl)C(=O)CO | addition of hydrogen chloride to the C=C bond | -5.6 | 4.8 |
| C=CC=CC(=O)CO + NO = C=CC=CC(CO)=NO + O | oxime formation | -9.4 | -8.1 |
| C=CC=CC(=O)CO + BrBr = O=C(C=CC(Br)CBr)CO | addition of bromine to the C=C bond | -23.2 | -12.0 |
| C=CC=CC(=O)CO + C = C=C + CC=CC(=O)CO | exchange of groups with methane | 8.4 | 7.2 |
| C=CCS(=O)(=O)NC + BrBr = CNS(=O)(=O)CC(Br)CBr | addition of bromine to the C=C bond | -26.3 | -14.5 |
| C=CCS(=O)(=O)NC + [H][H] = CCCS(=O)(=O)NC | hydrogenation of the C=C bond | -30.2 | -21.8 |
| C=CCS(=O)(=O)NC + Br = CNS(=O)(=O)CCCBr | addition of hydrogen bromide to the C=C bond | -17.1 | -5.7 |
| C=CCS(=O)(=O)NC + ClCl = C=CC(Cl)S(=O)(=O)NC + Cl | chlorination of a saturated carbon | -25.1 | -24.5 |
| C=CCS(=O)(=O)NC + Cl = CNS(=O)(=O)CCCCl | addition of hydrogen chloride to the C=C bond | -14.9 | -3.7 |
| C=CCS(=O)(=O)NC + O = CNS(=O)(=O)CCCO | addition of water to the C=C bond | -9.9 | 2.4 |
| C=CCS(=O)(=O)NC + Br = CNS(=O)(=O)CC(C)Br | addition of hydrogen bromide to the C=C bond | -17.5 | -6.8 |
| C=CCS(=O)(=O)NC + Cl = CNS(=O)(=O)CC(C)Cl | addition of hydrogen chloride to the C=C bond | -15.6 | -4.9 |
| S=C=NCCl + ClCl = S=C=NC(Cl)Cl + Cl | chlorination of a saturated carbon | -24.8 | -23.7 |
| S=C=NCCl + O = OCN=C=S + Cl | exchange of chlorine for hydroxyl | 1.4 | 2.0 |
| CCC(=O)NCS + ClCl = CCC(=O)NC(S)Cl + Cl | chlorination of a saturated carbon | -26.7 | -26.5 |
| CCC(=O)NCS + O = CCC(=O)O + NCS | hydrolysis of the C(=O)-N bond | 4.7 | 3.2 |
| CCC(=O)NCS + C = CC + CC(=O)NCS | exchange of groups with methane | 2.7 | 1.5 |
| CCC(=O)NCS + ClCl = O=C(CCCl)NCS + Cl | chlorination of a saturated carbon | -28.3 | -27.4 |
| CCC(=O)NCS + C = CCC + O=CNCS | exchange of groups with methane | 9.2 | 7.9 |